**Conformers of OC[C@@]1([C@@H](NO)c2cnco2)CC[C@H](Oc2nn[nH]n2)C1, calculated (isolated molecules, atoms numbered as in the SMILES, hydrogens last, from a machine-learned potential, ±0.004 eV)**

conformer  shape                                                                                                                         relative energy (eV)
1          H22-O1-C2-C3 -172°; O1-C2-C3-C4 -173°; C2-C3-C4-N5 174°; C3-C4-N5-O6 81°; C4-N5-O6-H27 -109°                                  0.000
2          H22-O1-C2-C3 -180°; O1-C2-C3-C4 -65°; C2-C3-C4-N5 70°; C3-C4-N5-O6 -160°; C4-N5-O6-H27 -112°; hydrogen bond N5-H···O1 1.99 Å  0.020
3          H22-O1-C2-C3 -71°; O1-C2-C3-C4 -53°; C2-C3-C4-N5 -161°; C3-C4-N5-O6 -76°; C4-N5-O6-H27 114°                                   0.040
4          H22-O1-C2-C3 175°; O1-C2-C3-C4 58°; C2-C3-C4-N5 65°; C3-C4-N5-O6 -171°; C4-N5-O6-H27 -115°                                    0.063
5          H22-O1-C2-C3 -64°; O1-C2-C3-C4 -68°; C2-C3-C4-N5 63°; C3-C4-N5-O6 -166°; C4-N5-O6-H27 -118°; hydrogen bond N5-H···O1 2.05 Å   0.078